Computed vibrations of N#C/C=C/C=C\C=C\Cl, C7H6ClN (isolated molecules, harmonic):

Vibrational wavenumbers, cm⁻¹: 58, 97, 112, 151, 159, 215, 281, 312, 412, 424, 529, 544, 648, 766, 833, 861, 874, 943, 978, 1011, 1018, 1048, 1176, 1237, 1264, 1294, 1314, 1347, 1446, 1598, 1656, 1668, 2269, 3160, 3178, 3186, 3191, 3202, 3208
Zero-point energy: 68.1 kcal/mol
Entropy at 298.15 K (vibrations below 60 cm^-1 counted as 60): 408.6 J/(mol K)
Rotational constants (GHz): 3.300, 0.404, 0.360